# Calculated bond dissociation enthalpy by substituent (gas phase, 298.15 K, ±0.5 kcal/mol)

substituent: molecule; product; bond dissociation enthalpy (kcal/mol)
vinyl: C=CCCC(C)Br; [CH2]C=C + [CH2]C(C)Br; 73.5
phenyl: CC(Br)CCc1ccccc1; [CH2]C(C)Br + [CH2]c1ccccc1; 76.7
dimethylamino: CC(Br)CCN(C)C; [CH2]C(C)Br + [CH2]N(C)C; 79.9
methylthio: CSCCC(C)Br; [CH2]SC + [CH2]C(C)Br; 80.3
amino: CC(Br)CCN; [CH2]C(C)Br + [CH2]N; 80.9
formyl: CC(Br)CCC=O; [CH2]C(C)Br + [CH2]C=O; 81.8
mercapto: CC(Br)CCS; [CH2]C(C)Br + [CH2]S; 82.2
acetyl: CC(=O)CCC(C)Br; [CH2]C(C)=O + [CH2]C(C)Br; 83.5
cyclopropyl: CC(Br)CCC1CC1; [CH2]C(C)Br + [CH2]C1CC1; 84.7
methoxycarbonyl: COC(=O)CCC(C)Br; [CH2]C(=O)OC + [CH2]C(C)Br; 85.2
hydroxy: CC(Br)CCO; [CH2]C(C)Br + [CH2]O; 85.3
carbamoyl: CC(Br)CCC(N)=O; [CH2]C(C)Br + [CH2]C(N)=O; 86.0
methyl: CCCC(C)Br; [CH2]C + [CH2]C(C)Br; 86.9
chloro: CC(Br)CCCl; [CH2]C(C)Br + [CH2]Cl; 87.2
tert-butyl: CC(Br)CCC(C)(C)C; [CH2]C(C)Br + [CH2]C(C)(C)C; 87.3
ethyl: CCCCC(C)Br; [CH2]CC + [CH2]C(C)Br; 87.3
bromo: CC(Br)CCBr; [CH2]C(C)Br + [CH2]Br; 88.4
benzyl: CC(Br)CCCc1ccccc1; [CH2]C(C)Br + [CH2]Cc1ccccc1; 88.4
nitro: CC(Br)CC[N+](=O)[O-]; [CH2]C(C)Br + [CH2][N+](=O)[O-]; 88.8
fluoro: CC(Br)CCF; [CH2]C(C)Br + [CH2]F; 90.2

acetamido: CC(=O)Nc1cnc(C(=O)O)nc1; CC(=O)Nc1[c]nc(C(=O)O)nc1 + [H]; 105.7
dimethylamino: CN(C)c1cnc(C(=O)O)nc1; CN(C)c1[c]nc(C(=O)O)nc1 + [H]; 105.7
hydroxy: O=C(O)c1ncc(O)cn1; O=C(O)c1n[c]c(O)cn1 + [H]; 106.0
vinyl: C=Cc1cnc(C(=O)O)nc1; C=Cc1[c]nc(C(=O)O)nc1 + [H]; 106.0
amino: Nc1cnc(C(=O)O)nc1; Nc1[c]nc(C(=O)O)nc1 + [H]; 106.2
acetyl: CC(=O)c1cnc(C(=O)O)nc1; CC(=O)c1[c]nc(C(=O)O)nc1 + [H]; 106.4
carbamoyl: NC(=O)c1cnc(C(=O)O)nc1; NC(=O)c1[c]nc(C(=O)O)nc1 + [H]; 106.6
aminomethyl: NCc1cnc(C(=O)O)nc1; NCc1[c]nc(C(=O)O)nc1 + [H]; 106.7
ethyl: CCc1cnc(C(=O)O)nc1; CCc1[c]nc(C(=O)O)nc1 + [H]; 106.7
phenyl: O=C(O)c1ncc(-c2ccccc2)cn1; O=C(O)c1n[c]c(-c2ccccc2)cn1 + [H]; 106.8
mercapto: O=C(O)c1ncc(S)cn1; O=C(O)c1n[c]c(S)cn1 + [H]; 107.0
isopropyl: CC(C)c1cnc(C(=O)O)nc1; CC(C)c1[c]nc(C(=O)O)nc1 + [H]; 107.2
formyl: O=Cc1cnc(C(=O)O)nc1; O=Cc1[c]nc(C(=O)O)nc1 + [H]; 107.3
H: O=C(O)c1ncccn1; O=C(O)c1n[c]ccn1 + [H]; 107.4
fluoro: O=C(O)c1ncc(F)cn1; O=C(O)c1n[c]c(F)cn1 + [H]; 108.2
methylsulfonyl: CS(=O)(=O)c1cnc(C(=O)O)nc1; CS(=O)(=O)c1[c]nc(C(=O)O)nc1 + [H]; 108.3
ethynyl: C#Cc1cnc(C(=O)O)nc1; C#Cc1[c]nc(C(=O)O)nc1 + [H]; 108.3
methoxycarbonyl: COC(=O)c1cnc(C(=O)O)nc1; COC(=O)c1[c]nc(C(=O)O)nc1 + [H]; 108.4
bromo: O=C(O)c1ncc(Br)cn1; O=C(O)c1n[c]c(Br)cn1 + [H]; 108.5
cyano: N#Cc1cnc(C(=O)O)nc1; N#Cc1[c]nc(C(=O)O)nc1 + [H]; 109.6